## Vibrations of COC(=O)CC(=O)OC(F)(F)F, C5H5F3O4 (calculated, isolated molecules, harmonic)

Vibrational wavenumbers, cm⁻¹: 22, 44, 47, 112, 142, 144, 163, 181, 258, 340, 375, 404, 439, 556, 566, 588, 629, 642, 738, 797, 862, 926, 971, 990, 1040, 1156, 1186, 1212, 1220, 1247, 1269, 1292, 1301, 1380, 1459, 1481, 1498, 1508, 1807, 1869, 3071, 3093, 3153, 3156, 3189
Zero-point energy: 3.008 eV
Entropy at 298.15 K (vibrations below 60 cm^-1 counted as 60): 456.1 J/(mol K)
Rotational constants (GHz): 2.092, 0.461, 0.431